Computed bonds broken and formed (isolated molecules, 298.15 K, bond dissociation enthalpies in kJ/mol, from a machine-learned potential, ±2 kJ/mol)

O=C1CC(CF)CO1 + hydrogen sulfide (S) -> O=C1CC(S)CO1 + fluoromethane (CF); broken C-C in O=C1CC(CF)CO1 377, S-H in hydrogen sulfide (S) 380; formed C-S in O=C1CC(S)CO1 302, C-H in fluoromethane (CF) 423; ΔH 757 - 725 = 32 kJ/mol

O=C1CC(CO)CO1 + methane (C) -> CC(O)C1COC(=O)C1 + hydrogen ([H][H]); broken C-H in O=C1CC(CO)CO1 398, C-H in methane (C) 438; formed C-C in CC(O)C1COC(=O)C1 363, H-H in hydrogen ([H][H]) 435; ΔH 836 - 798 = 38 kJ/mol